**Computed geometry (isolated molecules, Å, at the energy minimum)**

30
C8H10F3N3O4S2
H 0.7725 -1.1317 3.8488
F -0.8108 -1.3645 -3.9216
H -0.0557 1.8794 2.1774
H -2.0337 -2.4218 1.7715
F 1.1523 -2.2066 -3.6266
N 0.3280 0.9574 2.3325
O 2.2651 -0.4910 1.8077
N 0.3957 1.4016 -0.8531
C -0.6648 -0.0915 2.5432
F 0.9112 -0.3626 -4.7198
H -0.9268 -1.5972 4.0633
O -0.6326 1.6280 -2.9559
N -0.0356 -2.3814 2.3457
C -1.0702 -2.0588 1.4090
C -1.0814 2.9102 -2.5071
C 0.6190 -0.3090 -2.3954
H -0.2341 3.5455 -2.2611
H -1.4767 0.4130 3.0678
S 1.6676 0.7524 1.4416
H -0.8683 -2.4479 0.4151
C 0.1029 0.9330 -2.0930
C 0.4653 -1.0571 -3.6717
H 0.8655 -2.2818 1.8947
H -1.7220 2.8050 -1.6350
H -1.6377 3.3222 -3.3405
C -0.1640 -1.3193 3.3362
S 1.5051 -0.9096 -1.0627
O 2.3758 1.9814 1.4923
C 1.1220 0.5198 -0.2222
O -1.1338 -0.6173 1.3189

Structure: COc1nc(S(=O)(=O)N[C@@H]2CNCO2)sc1C(F)(F)F

42
C16H19N5O2
H 2.6933 -2.4967 0.0018
H 2.9153 1.6641 -4.1806
H -1.8229 4.2346 5.3182
C 0.6653 -2.3792 -0.7307
H 0.8305 0.8519 1.3323
H 0.7249 2.3582 -3.1413
C -0.4328 1.7659 2.7974
N -0.5828 -1.4541 0.9036
H 0.1529 -1.2316 -3.9700
H -1.1181 -1.9635 -1.8669
C -1.6179 1.6306 3.5568
N -3.5835 0.3325 4.1439
H -0.0197 -3.1257 -2.5919
C 0.1911 0.3423 -2.5394
C 2.3879 1.0408 -3.4621
H -0.8918 0.4777 -2.5708
H -2.6432 -1.4100 2.4164
C 0.8982 1.3289 -3.4598
H 0.4961 0.5198 -1.5051
H 0.1730 2.6516 2.9208
H 0.5184 1.2268 -4.4787
O 2.6623 -0.2966 -3.8528
C -0.8846 -0.3734 1.7914
N 2.7013 -1.3379 -1.7282
H 2.2750 -2.2235 -3.5266
C 0.5403 -1.0845 -2.9571
N 0.4046 -1.2526 0.1728
H 2.5206 -0.4852 -1.2107
O -1.3538 3.7038 4.6626
C -0.0640 -2.1699 -2.0629
C 2.1745 -2.4553 -0.9554
C -2.4300 0.4884 3.4264
H 0.2883 -3.2905 -0.2601
C -2.0352 -0.5240 2.5255
N -3.1831 2.4540 5.1760
C -0.0695 0.7774 1.9228
C -2.0836 2.5959 4.4878
H 2.8162 1.2429 -2.4727
H -4.7927 1.2092 5.5357
C 2.0608 -1.2710 -3.0354
C -3.8833 1.3081 4.9584
H 2.4019 -3.3800 -1.4914

Structure: Oc1ncnc2cc(/N=N/[C@@H]3CN[C@@H]4OCCC[C@@H]4C3)ccc12

42
C16H19N5O2
C -1.7198 -0.6545 -4.6571
N -5.2503 -1.4376 -3.8898
C -5.1936 -1.1737 -2.5544
O 2.8382 -0.6908 3.5698
H 2.1318 2.4549 1.1494
C 1.4180 0.7868 2.3075
H 1.9670 -1.2666 0.5954
N 0.5401 0.4624 -1.9811
H -1.6907 -0.8388 -5.7207
H -6.1241 -1.3123 -2.0207
N -4.1610 -0.7793 -1.8620
H -5.0334 -1.7971 -6.0939
H 1.4087 2.3040 3.8337
H -1.8870 -0.0020 -0.8196
H 0.8489 -0.1254 2.1028
C 1.8327 0.7541 -0.1497
H 3.0340 0.5945 5.1684
C -2.9969 -0.6110 -2.5645
H -0.1939 1.7075 3.4176
C 0.8428 1.4047 3.5715
N 0.6082 0.2348 -0.7607
O -4.1359 -1.5219 -5.8698
N 3.5250 -0.0351 1.4038
H 0.4394 2.0687 0.8593
C -0.6729 -0.0059 -2.5862
C 2.6539 -0.4581 0.3204
H 2.3911 -1.0204 5.5095
H 0.3289 -0.0428 -4.4843
C 0.9411 0.3711 4.6948
H 0.6509 0.8035 5.6538
H 3.2699 -0.8178 -0.5015
C 2.8466 0.3574 2.6055
C -2.9250 -0.8497 -3.9527
H 3.3881 1.2029 3.0579
C 2.3536 -0.1887 4.8096
C -1.8407 -0.1865 -1.8820
C 1.4218 1.6321 1.0475
C -0.6089 -0.2217 -3.9782
H 4.2500 -0.7064 1.6090
H 0.2543 -0.4510 4.4836
C -4.1404 -1.2759 -4.5538
H 2.3896 1.3316 -0.8881

Structure: Oc1ncnc2cc(/N=N/[C@@H]3CN[C@@H]4OCCC[C@H]4C3)ccc12

42
C16H19N5O2
H 2.4056 -1.1209 1.2989
H 0.4774 -0.4272 -4.1110
N -0.1540 -0.1536 1.1805
C 0.8977 -0.2131 6.9990
C 0.7802 -0.2959 4.7384
H 3.6920 -1.4944 3.3985
C -2.0552 1.0537 -5.4069
H 0.0864 1.9008 -1.2208
H -1.3837 -1.9381 -3.6986
H 0.0484 1.9032 -3.7548
C 0.6604 -0.3922 2.3341
C -0.5054 -1.4198 -1.9271
C -0.5627 -0.1133 -3.9321
H 0.5302 -1.7240 -2.1419
C 2.7307 -0.9876 5.9228
H -1.4879 1.9452 -5.6978
H 1.2019 0.7740 -1.9865
C 0.0687 -0.0924 3.5361
N 2.1645 -0.7043 7.0639
C 2.6844 -1.1060 3.4215
H -0.9387 0.2957 3.5698
N -1.2650 -1.1085 -3.1311
O -1.1573 -0.0355 -5.2049
C -2.8837 1.3369 -4.1734
C 2.0899 -0.8067 4.6691
H -1.9013 2.8636 -2.9885
N 0.3926 -0.4469 0.1013
O 3.9777 -1.4741 5.9272
C -0.4662 -0.1755 -1.0493
H -3.4166 0.4264 -3.9036
H -3.6225 2.1060 -4.4006
H 0.4455 0.0180 7.9539
H -2.4114 1.4621 -2.0733
H -1.4719 0.0655 -0.7022
C -0.5537 1.2044 -3.1690
C 1.9799 -0.9016 2.2657
C 0.1430 0.9926 -1.8243
C -1.9741 1.7752 -3.0202
H -2.6765 0.7621 -6.2508
N 0.1805 0.0052 5.9297
H 4.2435 -1.5231 6.8538
H -0.9933 -2.2359 -1.3956

Structure: Oc1ncnc2cc(/N=N/[C@@H]3CN[C@H]4OCCC[C@H]4C3)ccc12

19
C8H8FNO
F 0.0134 1.7130 1.4670
H 3.4472 1.9471 -1.4229
C -1.2042 -0.2551 -0.1230
H -1.9330 0.4723 0.2422
H -1.6231 -0.7232 -1.0135
C 0.0864 0.4043 -0.4842
C 0.6625 1.3563 0.3484
H 2.3045 2.6733 0.7110
C 2.4938 1.5348 -1.1286
H 2.3213 0.2478 -2.8409
C 1.8728 1.9400 0.0462
C 1.8655 0.5830 -1.9193
O 0.0088 -1.4710 1.5442
H -2.0581 -2.8174 2.0787
H -3.0994 -1.4851 1.5137
C -2.2624 -2.1356 1.2596
C -1.0378 -1.3115 0.9619
H -2.5486 -2.6997 0.3715
N 0.6905 0.0266 -1.6119

Structure: CC(=O)Cc1ncccc1F

28
C11H13NO3
H 1.4656 3.0646 -0.9143
C 0.9877 2.0915 -1.0170
H -1.5095 -1.3785 3.1357
C -3.5284 -3.2520 0.3318
C -1.2887 -1.0417 2.1332
H -2.2006 -1.6719 -1.0810
N 1.6668 1.7729 1.3265
C 3.2592 1.0532 -1.6612
H -4.1767 -3.9900 0.7913
O 2.5875 2.7745 0.9789
C -1.9595 -1.6447 1.0623
O -2.8387 -2.6223 1.3953
H -2.8337 -3.7483 -0.3476
H 3.7623 2.0195 -1.6302
C -0.0969 0.3984 0.5964
C 1.8068 1.2539 -1.9925
H 0.1416 0.4245 2.7314
O 1.2972 0.7867 -2.9867
H -0.5808 0.0943 -1.4793
H 3.3584 0.6182 -0.6668
H -0.0061 2.2164 -1.4380
H -4.1309 -2.5337 -0.2263
C -1.7016 -1.2243 -0.2360
C 0.9003 1.4565 0.3453
H 3.7186 0.4105 -2.4049
C -0.7750 -0.2046 -0.4586
C -0.3726 -0.0387 1.9027
H 3.0474 2.9153 1.8092

Structure: COc1ccc(/C(CC(C)=O)=N/O)cc1